**Tautomeric equilibria (computed, isolated molecules, 298.15 K, from a machine-learned potential, ±0.5 kcal/mol)**

tautomer A	tautomer B	ΔH (A to B) (kcal/mol)	ΔG (A to B) (kcal/mol)
CC(O)(C#N)C=[N+]([O-])O	CC(O)(C#N)C[N+](=O)[O-]	-11.7	-11.6
COC(O)=CC(O)(C#N)CN	COC(=O)CC(O)(C#N)CN	-26.5	-26.1
CSC(O)(C#N)C=[N+]([O-])O	CSC(O)(C#N)C[N+](=O)[O-]	-12.2	-12.0
C=C(O)OC(O)(C#N)CSC	CSCC(O)(C#N)OC(C)=O	-27.3	-27.7
N#CC(O)(CC(=N)O)c1ccc(C(F)(F)F)cc1	N#CC(O)(CC(N)=O)c1ccc(C(F)(F)F)cc1	-13.7	-14.1
N#CC(O)(C=C(N)O)c1ccc(C(F)(F)F)cc1	N#CC(O)(CC(N)=O)c1ccc(C(F)(F)F)cc1	-24.5	-24.3
N#CC(O)(C=CO)c1ccc(C(F)(F)F)cc1	N#CC(O)(CC=O)c1ccc(C(F)(F)F)cc1	-8.7	-8.6
N#CC(O)(C=C(O)O)CCl	N#CC(O)(CCl)CC(=O)O	-23.5	-23.5
N#CC(O)(COC(F)(F)F)C(=N)O	N#CC(O)(COC(F)(F)F)C(N)=O	-14.3	-14.7
N#CC(O)(S)C=C(O)O	N#CC(O)(S)CC(=O)O	-22.8	-22.5
N#CC(O)CC=C(O)O	N#CC(O)CCC(=O)O	-24.0	-23.6
C=C(O)CC(N)(O)C(=C)C	C=C(C)C(N)(O)CC(C)=O	-12.3	-12.7
C=C(C)C(N)(O)C=C(C)O	C=C(C)C(N)(O)CC(C)=O	-10.0	-10.3
CC(O)=CC(N)(O)CC#N	CC(=O)CC(N)(O)CC#N	-9.1	-9.4
C=C(O)CC(N)(O)CC#N	CC(=O)CC(N)(O)CC#N	-12.5	-12.9